# Bonds broken and formed, computed (gas phase, 298.15 K, bond dissociation enthalpies in kJ/mol, ±2 kJ/mol)

CC(=O)Oc1ccc(C(F)(F)F)cc1 + O (water) -> CC(=O)O (acetic acid) + Oc1ccc(C(F)(F)F)cc1; broken C-O in CC(=O)Oc1ccc(C(F)(F)F)cc1 326.2, O-H in O (water) 496.4; formed C-O in CC(=O)O (acetic acid) 457.5, O-H in Oc1ccc(C(F)(F)F)cc1 377.1; ΔH 822.6 - 834.6 = -12.0 kJ/mol

COCCC(=O)C(O)CCl + N (ammonia) -> NCC(=O)C(O)CCl + COC (dimethyl ether); broken C-C in COCCC(=O)C(O)CCl 342.5, N-H in N (ammonia) 448.6; formed C-N in NCC(=O)C(O)CCl 331.5, C-H in COC (dimethyl ether) 402.0; ΔH 791.1 - 733.5 = 57.6 kJ/mol